Calculated reaction energies (gas phase, 298.15 K, from a machine-learned potential, ±2 kJ/mol)

reaction: type; heat of reaction (kJ/mol); Gibbs energy of reaction (kJ/mol)
C=CCCCC(C)(C)C + Br → CC(C)(C)CCCCCBr: addition of hydrogen bromide to the C=C bond; -71.3; -25.0
C=CCCCC(C)(C)C + O → CC(C)(C)CCCCCO: addition of water to the C=C bond; -33.9; 12.7
C=CCCCC(C)(C)C + ClCl → C=CCC(Cl)CC(C)(C)C + Cl: chlorination of a saturated carbon; -125.4; -119.8
C=CCCCC(C)(C)C + ClCl → C=CC(Cl)CCC(C)(C)C + Cl: chlorination of a saturated carbon; -129.6; -125.6
C=CCCCC(C)(C)C + BrBr → CC(C)(C)CCCC(Br)CBr: addition of bromine to the C=C bond; -127.3; -77.2
C=CCCCC(C)(C)C + C → C=CCC + CCC(C)(C)C: exchange of groups with methane; 12.1; 3.7
C=CCCCC(C)(C)C + C → C=CCCC + CC(C)(C)C: exchange of groups with methane; 6.2; 3.8
C=CCCCC(C)(C)C + [H][H] → CCCCCC(C)(C)C: hydrogenation of the C=C bond; -125.8; -89.7
NCC(N)C(=O)OCF + ClCl → NCC(N)C(=O)OC(F)Cl + Cl: chlorination of a saturated carbon; -119.5; -116.3
NCC(N)C(=O)OCF + ClCl → NC(Cl)C(N)C(=O)OCF + Cl: chlorination of a saturated carbon; -139.6; -135.4
NCC(N)C(=O)OCF + O → NCC(N)C(=O)O + OCF: hydrolysis of the C(=O)-O bond; -9.4; -11.3
NCC(N)C(=O)OCF + C → CCN + NCC(=O)OCF: exchange of groups with methane; 24.6; 13.9
NCC(N)C(=O)OCF + C → CC(N)CN + O=COCF: exchange of groups with methane; 37.8; 30.7
CN(CF)C(=O)CO + ClCl → O=C(CO)N(CF)CCl + Cl: chlorination of a saturated carbon; -118.6; -115.3
CN(CF)C(=O)CO + C → CCO + CN(C=O)CF: exchange of groups with methane; 31.9; 21.6
CN(CF)C(=O)CO → CN(CF)C(=O)C=O + [H][H]: loss of hydrogen from the alcohol; 103.7; 65.4
CN(CF)C(=O)CO + O → CNCF + O=C(O)CO: hydrolysis of the C(=O)-N bond; 14.5; 9.2
CN(CF)C(=O)CO + C → CC(=O)N(C)CF + CO: exchange of groups with methane; 26.2; 16.6
CN(CF)C(=O)CO + ClCl → CN(CF)C(=O)C(O)Cl + Cl: chlorination of a saturated carbon; -131.0; -128.5
Cn1cnc(C#N)c1N + ClCl → Cn1c(Cl)nc(C#N)c1N + Cl: chlorination of the aromatic ring; -113.4; -111.6
Cn1cnc(C#N)c1N + O[N+](=O)[O-] → Cn1c([N+](=O)[O-])nc(C#N)c1N + O: nitration of the aromatic ring with nitric acid; -97.3; -89.7
Cn1cnc(C#N)c1N + C → C#N + Cc1ncn(C)c1N: exchange of groups with methane; 43.1; 37.0
Cn1cnc(C#N)c1N + O → Cn1cnc(C(N)=O)c1N: addition of water to the C≡N bond; -109.0; -60.6
Cn1cnc(C#N)c1N + ClCl → N#Cc1ncn(CCl)c1N + Cl: chlorination of a saturated carbon; -116.4; -112.4
CSCN=CCF + ClCl → CSCN=CC(F)Cl + Cl: chlorination of a saturated carbon; -125.8; -122.3
CSCN=CCF + C → C=NCSC + CCF: exchange of groups with methane; 19.8; 13.1
CSCN=CCF + ClCl → FCC=NCSCCl + Cl: chlorination of a saturated carbon; -115.6; -111.8
CSCN=CCF + C → CC=NCSC + CF: exchange of groups with methane; 9.9; 5.1
CSCN=CCF + OO → CS(=O)CN=CCF + O: oxidation of the sulfur atom with hydrogen peroxide; -223.3; -214.9
CSCN=CCF + [H][H] → CSCNCCF: hydrogenation of the C=N bond; -105.1; -66.5
C#CC1CCC(CC)C1 + ClCl → C#CC1CCC(Cl)(CC)C1 + Cl: chlorination of a saturated carbon; -144.0; -139.5
C#CC1CCC(CC)C1 + ClCl → C#CC1CCC(CC)C1Cl + Cl: chlorination of a saturated carbon; -133.7; -130.6
C#CC1CCC(CC)C1 + C → C#C + CCC1CCC(C)C1: exchange of groups with methane; 28.2; 27.8
C#CC1CCC(CC)C1 + C → C#CC1CCC(C)C1 + CC: exchange of groups with methane; 10.6; 7.2
C#CC1CCC(CC)C1 + [H][H] → C=CC1CCC(CC)C1: hydrogenation of the C#C bond to C=C; -170.0; -133.9
CC#CCC(=NC)OC + ClCl → CC#CCC(=NCCl)OC + Cl: chlorination of a saturated carbon; -127.0; -121.8
CC#CCC(=NC)OC + [H][H] → CC#CCC(NC)OC: hydrogenation of the C=N bond; -62.0; -24.0
CC#CCC(=NC)OC + ClCl → CC#CCC(=NC)OCCl + Cl: chlorination of a saturated carbon; -117.5; -114.9
CC#CCC(=NC)OC + [H][H] → CC=CCC(=NC)OC: hydrogenation of the C#C bond to C=C; -166.5; -125.7
CC#CCC(=NC)OC + C → CC#CC + CN=C(C)OC: exchange of groups with methane; -0.4; -6.4
[SiH3]c1cnco1 + ClCl → [SiH3]c1cnc(Cl)o1 + Cl: chlorination of the aromatic ring; -108.2; -106.2
[SiH3]c1cnco1 + O[N+](=O)[O-] → O=[N+]([O-])c1ncc([SiH3])o1 + O: nitration of the aromatic ring with nitric acid; -79.0; -74.3
[SiH3]c1cnco1 + O[N+](=O)[O-] → O=[N+]([O-])c1ncoc1[SiH3] + O: nitration of the aromatic ring with nitric acid; -108.5; -101.3
C=C(C)OC(F)(F)F + O → CC(C)(O)OC(F)(F)F: addition of water to the C=C bond; -75.6; -25.6
C=C(C)OC(F)(F)F + Cl → CC(C)(Cl)OC(F)(F)F: addition of hydrogen chloride to the C=C bond; -62.4; -14.7
C=C(C)OC(F)(F)F + Br → CC(CBr)OC(F)(F)F: addition of hydrogen bromide to the C=C bond; -64.8; -20.8
C=C(C)OC(F)(F)F + [H][H] → CC(C)OC(F)(F)F: hydrogenation of the C=C bond; -129.1; -93.5
C=C(C)OC(F)(F)F + ClCl → C=C(CCl)OC(F)(F)F + Cl: chlorination of a saturated carbon; -102.8; -100.4
C=C(C)OC(F)(F)F + C=CC=C → CC1(OC(F)(F)F)CC=CCC1: Diels-Alder reaction with 1,3-butadiene; -166.5; -101.9
C=C(C)OC(F)(F)F + BrBr → CC(Br)(CBr)OC(F)(F)F: addition of bromine to the C=C bond; -99.7; -49.8
C=C(C)OC(F)(F)F + C → C=COC(F)(F)F + CC: exchange of groups with methane; 29.6; 23.8
FCC1=CCC1 + [H][H] → FCC1CCC1: hydrogenation of the C=C bond; -136.0; -97.0
FCC1=CCC1 + BrBr → FCC1(Br)CCC1Br: addition of bromine to the C=C bond; -142.5; -91.9
FCC1=CCC1 + C → CC1=CCC1 + CF: exchange of groups with methane; 14.2; 9.8
FCC1=CCC1 + ClCl → FCC1=CCC1Cl + Cl: chlorination of a saturated carbon; -129.5; -127.8
FCC1=CCC1 + Br → FCC1CCC1Br: addition of hydrogen bromide to the C=C bond; -95.2; -48.4
FCC1=CCC1 + Cl → FCC1CCC1Cl: addition of hydrogen chloride to the C=C bond; -87.8; -40.9
FCC1=CCC1 + O → OC1(CF)CCC1: addition of water to the C=C bond; -76.3; -25.6
FCC1=CCC1 + O → OC1CCC1CF: addition of water to the C=C bond; -65.6; -17.1
CCc1ncn[nH]1 + C → CC + Cc1ncn[nH]1: exchange of groups with methane; 10.7; 5.7
CCc1ncn[nH]1 + ClCl → CCc1nc(Cl)n[nH]1 + Cl: chlorination of the aromatic ring; -113.3; -111.2
CCc1ncn[nH]1 + ClCl → ClCCc1ncn[nH]1 + Cl: chlorination of a saturated carbon; -120.1; -116.7
CCc1ncn[nH]1 + ClCl → CC(Cl)c1ncn[nH]1 + Cl: chlorination of a saturated carbon; -123.2; -119.4
CCc1ncn[nH]1 + O[N+](=O)[O-] → CCc1nc([N+](=O)[O-])n[nH]1 + O: nitration of the aromatic ring with nitric acid; -94.4; -89.2
CC=CC=CC=O + O → CC=CC(O)CC=O: addition of water to the C=C bond; -14.1; 33.9
CC=CC=CC=O + NO → CC=CC=CC=NO + O: oxime formation; -56.4; -50.5
CC=CC=CC=O + O → CC(O)CC=CC=O: addition of water to the C=C bond; -20.5; 25.9
CC=CC=CC=O + C → C=CC=CC + CC=O: exchange of groups with methane; 33.4; 24.6
CC=CC=CC=O + Br → CC=CC(Br)CC=O: addition of hydrogen bromide to the C=C bond; -34.5; 8.7
CC=CC=CC=O + CN → CC=CC=CC=NC + O: imine formation with methylamine; -16.9; -12.5
CC=CC=CC=O + BrBr → CC(Br)C(Br)C=CC=O: addition of bromine to the C=C bond; -93.8; -45.5
CC=CC=CC=O + [H][H] → CCCC=CC=O: hydrogenation of the C=C bond; -97.3; -62.1